**Geometry, computed (isolated molecules, Å, at the energy minimum)**

36
C10H15BN2O7S
O -2.0783 1.2821 2.0701
C 1.5688 1.4649 1.8119
H 1.0325 -1.9611 1.8447
H 3.4029 -1.0229 0.2968
H -0.1191 -1.8306 -0.0021
H 0.4956 -1.9934 -2.2204
C 2.3803 -1.3968 0.2623
H -0.2159 -0.9557 -4.4083
C -2.8941 0.4367 -0.2483
C -0.2540 0.2609 0.5072
O -0.1681 -0.0318 -4.1648
H 2.3109 -1.1467 3.4771
C 1.5403 -0.6673 -0.7505
C -3.7502 -0.4331 -0.8372
H -0.0639 2.4217 2.3080
O 0.7253 2.6018 1.7866
H -4.0305 -1.4420 -0.5954
O -4.3019 0.1504 -1.8855
H 2.2523 1.5791 0.9704
H 2.4202 -2.4745 0.1057
N -3.7218 1.4855 -1.9419
O -2.1914 -1.1548 1.5969
O 0.3442 1.4595 -2.4350
H 1.7906 0.3863 -0.7821
S -1.8988 0.1833 1.1673
B 0.2460 0.1788 -2.8818
C 0.5651 -0.9688 -1.8716
H 2.1696 1.4396 2.7212
N -2.9285 1.5988 -0.9872
H 0.0764 2.1044 -3.0935
H -0.1843 1.2434 0.0371
O 2.7092 -1.0508 2.6093
C 0.7759 0.1627 1.6970
C 1.6861 -1.1123 1.6272
H 0.2162 0.0591 2.6341
C 0.0923 -0.8563 -0.4254

Structure: O=S(=O)(c1conn1)[C@H]1[C@H](CO)[C@H](O)C[C@H]2[C@H](B(O)O)[C@@H]21

36
C10H15BN2O7S
H 2.2151 3.7516 1.4767
H -3.1523 -2.5107 -0.7704
O 1.5844 3.0632 1.2646
C -2.0792 -2.4591 -0.5844
C -0.9841 1.7296 0.2562
O 0.1746 -1.9738 2.2702
H 0.5205 0.7042 1.4755
H -1.0811 2.4595 1.0491
H 0.2925 1.4613 -1.5107
C 0.0201 0.6578 0.5176
C 0.3527 1.7612 -0.4725
C -0.2382 -0.7331 -0.0326
H 2.7276 4.1197 -0.7680
O -1.4365 -2.7874 -1.8105
H 0.1952 -0.8377 -1.0287
C 2.9511 -0.8646 2.0656
H 2.7017 -0.8138 3.1099
O 2.0816 3.4777 -1.0640
B 1.3996 2.8288 -0.0757
C -2.3474 0.0058 -1.0523
C -2.2788 1.4033 -0.4544
H -3.0871 1.4817 0.2756
H -1.8365 -3.1965 0.1798
H -2.4863 2.1257 -1.2447
C -1.7394 -1.0461 -0.1117
H -1.5989 -0.9000 -2.5943
O -1.6869 0.0187 -2.3090
O 4.1417 -0.4498 1.6724
H -3.4028 -0.2522 -1.1973
N 3.0717 -1.1232 -0.1126
H -2.1782 -0.9093 0.8814
S 0.6384 -1.9529 0.9150
N 4.1675 -0.6360 0.2298
C 2.2589 -1.2975 0.9847
H -0.5705 -3.1403 -1.5786
O 0.6895 -3.1657 0.1482

Structure: O=S(=O)(c1conn1)[C@H]1[C@H](CO)[C@H](O)C[C@@H]2[C@@H](B(O)O)[C@@H]21

36
C10H15BN2O7S
O -3.8878 2.4835 -0.0794
C -1.7860 2.2411 -0.5862
H 1.4740 -3.2318 0.3838
H 1.2077 -1.9964 1.6280
H 2.8676 2.0088 -0.9924
H -1.7701 -1.8851 3.6220
O 2.4180 0.7918 -2.6039
C -0.1088 -1.7653 -0.0629
C 2.1968 -1.2763 -0.1920
C -2.6542 2.6912 0.3504
H 1.8283 1.5220 -2.8148
O 0.4493 2.8969 -1.7292
B -2.1206 -1.7320 1.7236
H -2.5093 3.1548 1.3090
H 3.4515 -1.2031 1.2884
H -0.0786 -0.1423 1.3403
C 1.8317 0.2455 -0.2881
N -2.5361 1.7289 -1.6199
C 1.1907 -2.1931 0.5546
N -3.7551 1.8441 -1.3707
H -0.0645 -1.8761 -1.1427
O 0.3051 2.7557 0.7518
C -1.5284 -1.3638 0.3272
C -0.3941 -0.3539 0.3247
C 2.7981 0.9503 -1.2472
S -0.0355 2.2479 -0.5448
C 0.3386 0.5076 -0.6528
O -3.3944 -2.1855 1.9072
H 0.1304 0.2469 -1.6909
H 2.2848 -1.6461 -1.2163
H -3.9047 -2.2447 1.1001
O -1.3207 -1.6115 2.8194
H -2.1945 -1.3867 -0.5281
H 1.9844 0.6671 0.7123
H 3.7852 0.5088 -1.1302
O 3.5009 -1.3994 0.3494

Structure: O=S(=O)(c1conn1)[C@H]1[C@H](CO)[C@@H](O)C[C@H]2[C@@H](B(O)O)[C@@H]21